# Reaction thermochemistry, computed (isolated molecules, 298.15 K, from a machine-learned potential, ±0.8 kcal/mol)

reaction: heat of reaction (kcal/mol) | Gibbs energy of reaction (kcal/mol)
C=C(C)CC(OC)(OC)c1ccccc1 + 1,3-butadiene, C=CC=C ⇌ COC(CC1(C)CC=CCC1)(OC)c1ccccc1: -35.8 | -20.0
C=CC(C)(OC)OC + hydrogen bromide, Br ⇌ COC(C)(OC)C(C)Br: -17.9 | -6.6